Interaction energies (computed, gas phase, molecules kept rigid in the shapes that they have in contact, zero with the same shapes far apart, ±0.1 kcal/mol)

**N#C[C@@H](Br)CS and fluoromethane (CF), S···F**

distance (Å),energy (kcal/mol)
3.03,-2.7
3.23,-4.4
3.43,-4.8
3.63,-4.6
3.83,-4.1
4.13,-3.3
4.43,-2.5
4.93,-1.6
5.43,-1.0
6.43,-0.4
7.43,-0.2
9.43,-0.1

**C1=COC=CC1 and OC=O, O···H**

distance (Å),energy (kcal/mol)
1.40,-1.1
1.60,-6.8
1.80,-8.0
2.00,-7.5
2.20,-6.3
2.50,-4.6
2.80,-3.3
3.30,-1.8
3.80,-1.1
4.80,-0.5
5.80,-0.2
7.80,-0.1

**OCCS and tetrahydrofuran (C1CCOC1), H···O**

distance (Å),energy (kcal/mol)
1.43,-1.8
1.63,-7.0
1.83,-8.1
2.03,-7.6
2.23,-6.5
2.53,-4.8
2.83,-3.4
3.33,-2.0
3.83,-1.2
4.83,-0.5
5.83,-0.3
7.83,-0.1

**C#C[C@@H](O)S and hydrogen bromide (Br), O···Br**

distance (Å),energy (kcal/mol)
2.99,-2.5
3.19,-4.8
3.39,-5.3
3.59,-5.0
3.79,-4.4
4.09,-3.4
4.39,-2.5
4.89,-1.5
5.39,-0.9
6.39,-0.4
7.39,-0.2
9.39,0.0